# Dissociation curves, computed (gas phase, molecules kept rigid in the shapes that they have in contact, zero with the same shapes far apart, machine-learned potential, ±0.1 kcal/mol)

## C#C[C@@H](O)C=C and acetic acid (CC(=O)O), O···H

distance (Å)  energy (kcal/mol)
1.40          -3.5
1.60          -9.4
1.80          -10.7
2.00          -10.0
2.20          -8.6
2.50          -6.5
2.80          -4.6
3.30          -2.6
3.80          -1.5
4.80          -0.6
5.80          -0.2
7.80          -0.1

## CCCCN and fluorobenzene (Fc1ccccc1), C···C

distance (Å)  energy (kcal/mol)
3.26          -1.8
3.46          -3.8
3.66          -4.2
3.86          -4.0
4.06          -3.5
4.36          -2.7
4.66          -2.0
5.16          -1.2
5.66          -0.7
6.66          -0.3
7.66          -0.2
9.66          -0.1

## methylammonium (C[NH3+]) and methylamine (CN), H···N

distance (Å)  energy (kcal/mol)
1.21          -14.9
1.41          -26.2
1.61          -28.7
1.81          -27.3
2.01          -24.5
2.31          -19.9
2.61          -15.8
3.11          -10.9
3.61          -7.9
4.61          -4.6
5.61          -2.9
7.61          -1.5

## BrCBr and ethanol (CCO), Br···C

distance (Å)  energy (kcal/mol)
3.65          -2.7
3.85          -4.7
4.05          -5.1
4.25          -4.8
4.45          -4.3
4.75          -3.3
5.05          -2.5
5.55          -1.5
6.05          -1.0
7.05          -0.4
8.05          -0.2
10.05         -0.1

## methylammonium (C[NH3+]) and dimethyl disulfide (CSSC), H···S

distance (Å)  energy (kcal/mol)
1.83          -13.1
2.03          -18.5
2.23          -19.7
2.43          -19.0
2.63          -17.4
2.93          -14.7
3.23          -12.2
3.73          -9.0
4.23          -6.9
5.23          -4.3
6.23          -2.8
8.23          -1.6

## [SiH3]C/C=C/Cl and bromomethane (CBr), Si···Br

distance (Å)  energy (kcal/mol)
3.93          -3.0
4.13          -3.7
4.33          -3.9
4.53          -3.8
4.73          -3.5
5.03          -3.0
5.33          -2.5
5.83          -1.7
6.33          -1.2
7.33          -0.6
8.33          -0.3
10.33         -0.1